# Calculated enthalpies of isomers of C6H8ClNO (gas phase, 298.15 K, from a machine-learned potential, ±0.8 kJ/mol)

isomer: ΔH relative to the lowest isomer listed (kJ/mol)
N#CC[C@H](Cl)C[C@@H]1CO1: 1.2
N#CC[C@H](Cl)C[C@H]1CO1: 0.0